# Reaction enthalpies from bond strengths, computed (isolated molecules, 298.15 K, bond dissociation enthalpies in kJ/mol, ±2 kJ/mol)

CC(=O)CC1CCC(CC#N)C1 + S → N#CCC1CCC(S)C1 + CC(C)=O: ΔH 17.3 kJ/mol
  broken: C-C in CC(=O)CC1CCC(CC#N)C1 341.0, S-H in S 380.5
  formed: C-S in N#CCC1CCC(S)C1 301.0, C-H in CC(C)=O 403.2

CC(=O)CC1CCCC1 + S → SCC1CCCC1 + CC=O: ΔH 45.4 kJ/mol
  broken: C-C in CC(=O)CC1CCCC1 350.2, S-H in S 380.5
  formed: C-S in SCC1CCCC1 312.4, C-H in CC=O 372.9

CC(=O)NC1CCC(C#N)C1 + [H][H] → CC(=O)NC1CCCC1 + C#N: ΔH -0.1 kJ/mol
  broken: C-C in CC(=O)NC1CCC(C#N)C1 494.5, H-H in [H][H] 435.4
  formed: C-H in CC(=O)NC1CCCC1 401.7, C-H in C#N 528.3

CC(=O)OC1CCC(Br)C1 + N → NC1CCC(Br)C1 + CC(=O)O: ΔH 8.8 kJ/mol
  broken: C-O in CC(=O)OC1CCC(Br)C1 366.6, N-H in N 448.6
  formed: C-N in NC1CCC(Br)C1 349.1, O-H in CC(=O)O 457.3